## Calculated reaction energies (isolated molecules, 298.15 K, machine-learned potential, ±0.03 eV)

reaction	heat of reaction (eV)	Gibbs energy of reaction (eV)
Clc1ncccn1 + O[N+](=O)[O-] ⇌ O=[N+]([O-])c1ccnc(Cl)n1 + O	-1.081	-1.044
Clc1ncccn1 + ClCl ⇌ Clc1cnc(Cl)nc1 + Cl	-1.156	-1.138
FC(F)c1ccncn1 + O[N+](=O)[O-] ⇌ O=[N+]([O-])c1nccc(C(F)F)n1 + O	-0.995	-0.936
FC(F)c1ccncn1 + ClCl ⇌ FC(F)c1ncncc1Cl + Cl	-1.085	-1.056
FCc1ccncn1 + O[N+](=O)[O-] ⇌ O=[N+]([O-])c1cncnc1CF + O	-0.925	-0.856
FCc1ccncn1 + ClCl ⇌ FCc1cc(Cl)ncn1 + Cl	-1.323	-1.300
FCc1ncccn1 + O[N+](=O)[O-] ⇌ O=[N+]([O-])c1cnc(CF)nc1 + O	-1.097	-1.045
FCc1ncccn1 + ClCl ⇌ FCc1ncc(Cl)cn1 + Cl	-1.183	-1.164
Fc1ccnc(Br)n1 + ClCl ⇌ Fc1cc(Cl)nc(Br)n1 + Cl	-1.262	-1.240
Fc1ccnc(Br)n1 + O[N+](=O)[O-] ⇌ O=[N+]([O-])c1cc(F)nc(Br)n1 + O	-1.022	-0.965
Fc1ccnc(F)n1 + ClCl ⇌ Fc1cc(Cl)nc(F)n1 + Cl	-1.254	-1.232
Fc1ccnc(F)n1 + ClCl ⇌ Fc1ncc(Cl)c(F)n1 + Cl	-1.042	-1.022
Fc1ccncn1 + O[N+](=O)[O-] ⇌ O=[N+]([O-])c1cncnc1F + O	-0.850	-0.798
Fc1ccncn1 + ClCl ⇌ Fc1ccnc(Cl)n1 + Cl	-1.253	-1.231
N#CCc1ncccn1 + O ⇌ NC(=O)Cc1ncccn1	-0.882	-0.381
N#CCc1ncccn1 + O[N+](=O)[O-] ⇌ N#CCc1ncc([N+](=O)[O-])cn1 + O	-1.075	-1.020
N#Cc1ccnc(O)n1 + O[N+](=O)[O-] ⇌ N#Cc1cc([N+](=O)[O-])nc(O)n1 + O	-1.028	-0.971
N#Cc1ncccn1 + O ⇌ NC(=O)c1ncccn1	-0.952	-0.485
N#Cc1ncccn1 + C ⇌ C#N + Cc1ncccn1	0.026	-0.039
NCc1nccc(S)n1 + ClCl ⇌ NCc1ncc(Cl)c(S)n1 + Cl	-1.190	-1.158
NCc1nccc(S)n1 + C ⇌ CN + Cc1nccc(S)n1	0.184	0.086
NCc1ncccn1 + ClCl ⇌ NCc1nccc(Cl)n1 + Cl	-1.343	-1.322
NCc1ncccn1 + ClCl ⇌ NC(Cl)c1ncccn1 + Cl	-1.476	-1.436